## Bonds broken and formed, calculated (gas phase, 298.15 K, bond dissociation enthalpies in kcal/mol, machine-learned potential, ±0.6 kcal/mol)

CC(=N)OCOc1ccccc1 + ClCl → Cl + CC(=N)OCOc1cccc(Cl)c1
Broken: H-C in CC(=N)OCOc1ccccc1 112.6, Cl-Cl in ClCl 57.8
Formed: H-Cl in Cl 103.0, C-Cl in CC(=N)OCOc1cccc(Cl)c1 97.0
ΔH = 170.4 - 200.0 = -29.6 kcal/mol